# Vibrations (computed, gas phase, harmonic)

## CN(C)N(C(=O)O)c1ccc([N+](=O)[O-])cc1, C9H11N3O4

Vibrational wavenumbers, cm⁻¹: 36, 44, 63, 75, 109, 129, 158, 206, 220, 227, 241, 290, 314, 359, 374, 422, 443, 489, 510, 514, 529, 545, 567, 640, 687, 701, 744, 767, 779, 837, 867, 871, 921, 982, 992, 1026, 1036, 1050, 1100, 1118, 1130, 1137, 1183, 1200, 1215, 1272, 1299, 1321, 1340, 1346, 1385, 1420, 1437, 1461, 1466, 1484, 1495, 1518, 1532, 1538, 1583, 1646, 1657, 1788, 3028, 3032, 3107, 3110, 3131, 3136, 3225, 3230, 3238, 3243, 3797
Zero-point energy: 130.3 kcal/mol
Entropy at 298.15 K (vibrations below 60 cm^-1 counted as 60): 512.1 J/(mol K)
Rotational constants (GHz): 1.262, 0.270, 0.240

## CN(C)N(CCl)C(=O)O, C4H9ClN2O2

Vibrational wavenumbers, cm⁻¹: 64, 89, 111, 122, 220, 227, 240, 302, 343, 380, 455, 508, 534, 540, 647, 698, 753, 786, 897, 991, 1048, 1093, 1120, 1184, 1186, 1266, 1273, 1305, 1330, 1340, 1437, 1447, 1463, 1485, 1486, 1499, 1517, 1531, 1801, 3027, 3032, 3108, 3112, 3136, 3140, 3151, 3220, 3806
Zero-point energy: 90.7 kcal/mol
Entropy at 298.15 K (vibrations below 60 cm^-1 counted as 60): 413.1 J/(mol K)
Rotational constants (GHz): 1.724, 1.156, 0.854